## Calculated conformers (gas phase, atoms numbered as in the SMILES, hydrogens last, machine-learned potential, ±0.1 kcal/mol)

### NC(=O)CSSCC=O

conformer  shape                                                                                                                     relative energy (kcal/mol)
1          H10-N1-C2-O3 -174°; N1-C2-C4-S5 -17°; C2-C4-S5-S6 -81°; C4-S5-S6-C7 86°; S5-S6-C7-C8 57°; hydrogen bond N1-H···O9 2.19 Å  0.00
2          H10-N1-C2-O3 168°; N1-C2-C4-S5 99°; C2-C4-S5-S6 -61°; C4-S5-S6-C7 -88°; S5-S6-C7-C8 83°; hydrogen bond N1-H···O9 2.11 Å   1.44
3          H10-N1-C2-O3 163°; N1-C2-C4-S5 55°; C2-C4-S5-S6 46°; C4-S5-S6-C7 84°; S5-S6-C7-C8 -68°                                    1.93
4          H10-N1-C2-O3 -166°; N1-C2-C4-S5 -39°; C2-C4-S5-S6 -59°; C4-S5-S6-C7 -81°; S5-S6-C7-C8 -62°                                2.39

### C#CC/C=C/C=C\[S@@](C)=O

conformer  shape                                                   relative energy (kcal/mol)
1          C2-C3-C4-C5 0°; C4-C5-C6-C7 -177°; C6-C7-S8-C9 114°     0.00
2          C2-C3-C4-C5 125°; C4-C5-C6-C7 179°; C6-C7-S8-C9 -121°   0.52
3          C2-C3-C4-C5 0°; C4-C5-C6-C7 179°; C6-C7-S8-C9 -121°     0.57
4          C2-C3-C4-C5 -120°; C4-C5-C6-C7 -176°; C6-C7-S8-C9 114°  0.70
5          C2-C3-C4-C5 126°; C4-C5-C6-C7 -176°; C6-C7-S8-C9 117°   0.83

### C#CC/C=C\C=C\[S@@](C)=O

conformer  shape                                                    relative energy (kcal/mol)
1          C2-C3-C4-C5 130°; C4-C5-C6-C7 -179°; C6-C7-S8-C9 -117°   0.00
2          C2-C3-C4-C5 -129°; C4-C5-C6-C7 -179°; C6-C7-S8-C9 -119°  0.04
3          C2-C3-C4-C5 -123°; C4-C5-C6-C7 179°; C6-C7-S8-C9 120°    1.81
4          C2-C3-C4-C5 128°; C4-C5-C6-C7 177°; C6-C7-S8-C9 121°     1.97